**Geometry, computed (isolated molecules, Å, at the energy minimum)**

O=C(Cc1cn[nH]c1)c1cnnc(C(=O)O)n1, C9H7N5O3:

24
O=C(Cc1cn[nH]c1)c1cnnc(C(=O)O)n1
N 0.1496 -0.6352 -3.3480
C -1.6912 1.0052 0.9523
H 1.3441 -1.4738 3.3564
N -0.6594 -1.7601 3.2137
C -1.9503 0.4225 -0.4145
C -0.8873 -0.4443 -2.5462
N 0.4284 0.6178 -0.8910
H -2.6576 1.2825 1.3673
N 1.3442 -0.2265 -2.9157
C -0.7507 0.1948 -1.3043
C 2.8294 0.7374 -1.2864
H -1.8488 -0.7918 -2.8931
O -3.0447 0.1099 -0.8249
C -0.9922 0.0091 1.8298
H -2.6044 -1.3611 2.5804
O 3.0569 1.1844 -0.1999
H 3.3335 0.1192 -2.9794
N 0.4972 -1.1328 2.9420
H 1.1909 0.5210 1.7919
O 3.7683 0.5084 -2.2027
C 1.4336 0.3581 -1.7303
C -1.5684 -1.0695 2.5350
H -1.0757 1.8979 0.8481
C 0.3545 -0.0731 2.1196

Rotational constants (GHz): 0.673, 0.369, 0.268

C[S@](=O)CC(=N)CF, C4H8FNOS:

16
C[S@](=O)CC(=N)CF
C -0.4650 -1.7986 -0.6648
H -0.2549 0.5052 -2.0403
H 0.2271 0.7278 1.7995
F -0.0436 -2.9677 -0.0660
C 0.2327 0.6121 -1.0711
H -0.5876 2.2906 2.1095
N 1.6263 -0.8469 0.2178
O -2.1029 0.6989 0.2179
H 1.6860 -1.8005 0.5759
C 0.0178 1.7204 1.4097
H -1.4151 -1.4880 -0.2296
H -0.6008 -1.9897 -1.7306
S -0.9557 1.5902 -0.0883
H 1.1351 1.2120 -1.1752
H 0.9444 2.2479 1.1914
C 0.5562 -0.7137 -0.4556

Rotational constants (GHz): 2.884, 1.097, 0.965

C=C[C@H](CN)N/C=C/N, C6H13N3:

22
C=C[C@H](CN)N/C=C/N
C 1.9319 0.2126 -1.0440
H 1.1556 1.6832 2.9038
H -0.2681 -0.0589 -1.9504
H 2.8032 0.0708 -0.3989
C -2.0350 -0.5185 0.6751
C 1.0775 0.8950 2.1696
H -2.4964 -0.1189 -1.3311
N 1.8534 -0.7322 -2.1563
C 0.6770 0.1123 -0.1763
H 0.5287 2.1636 0.5852
N -0.4744 0.3085 -1.0306
H 1.9844 1.2193 -1.4609
H -1.3011 -0.5202 1.4673
N -3.3056 -1.0172 1.0545
H 2.5954 -0.5633 -2.8204
H -3.9876 -0.9112 0.3173
H -3.6582 -0.5614 1.8836
H 1.2757 -0.1165 2.5025
H 0.6593 -0.8860 0.2928
H 1.9676 -1.6801 -1.8209
C -1.7261 -0.1309 -0.5685
C 0.7427 1.1501 0.9066

Rotational constants (GHz): 2.125, 0.996, 0.740

C=C[C@H](CN)N/C=C\N, C6H13N3:

22
C=C[C@H](CN)N/C=C\N
C -0.1849 1.2430 1.5731
N -0.7224 -3.2976 -0.3898
H -1.3816 -3.9258 -0.8203
H -1.3501 0.5746 3.1227
H -1.1908 -2.7780 0.3380
N 0.3964 -0.6206 0.1638
C 0.4454 -1.2705 -1.0786
H 2.0477 2.9466 -1.8061
C -0.0625 -2.4829 -1.3315
H -0.7837 1.0273 -0.4741
N -1.2937 0.4596 2.1207
H -0.3608 2.3222 1.5811
H -2.1729 0.7837 1.7390
H 0.7012 1.0400 2.1758
C 1.1854 2.4021 -1.4500
H 0.1147 -2.9390 -2.2932
C 0.1031 0.8053 0.1405
C 1.2653 1.5696 -0.4139
H 2.2132 1.4047 0.0879
H 0.2488 2.5551 -1.9706
H -0.2140 -1.0656 0.8358
H 0.9963 -0.7541 -1.8504

Rotational constants (GHz): 1.962, 1.041, 0.717

CC/C=N\CCl, C4H8ClN:

14
CC/C=N\CCl
H 1.7755 2.4601 -0.9888
C -0.6229 -1.7639 0.3132
C -0.7855 0.5661 -0.5347
H -0.5718 -2.3857 1.2044
C 1.2911 1.6342 -0.4840
H 0.2176 -2.0140 -0.3310
H 0.3445 -0.0457 1.1930
Cl 2.4073 0.2383 -0.6723
N 0.0072 1.3908 -1.0954
H -1.7470 0.4367 -1.0309
H -1.4094 -0.0635 1.3730
H -1.5436 -2.0081 -0.2160
H 1.2251 1.8360 0.5833
C -0.5879 -0.2812 0.6861

Rotational constants (GHz): 4.123, 1.986, 1.487

FC(F)(F)O[C@]12CCC[C@H]1CNCC2, C9H14F3NO:

28
FC(F)(F)O[C@]12CCC[C@H]1CNCC2
H 0.9641 1.6037 -1.5970
C -2.0399 0.8656 -1.8110
H -0.8218 -2.0373 1.9772
F -1.1613 1.2975 -2.7267
H 2.7681 2.0733 0.0838
H -0.8321 0.6930 1.7343
F -3.0842 1.6835 -1.8301
F -2.4710 -0.3321 -2.2404
H 0.3580 2.3809 -0.1383
C -0.2993 -0.0798 1.1765
C 0.0872 -0.9804 -1.0064
O -1.5560 0.8327 -0.5729
C 0.7969 1.4603 -0.5295
H 1.6302 1.6789 2.0947
C -0.6935 -2.0534 -0.2257
H 1.1600 -1.1580 -0.9340
H -2.1410 -1.2091 1.1657
H -0.0889 -2.9481 -0.0888
H -0.1524 -0.9486 -2.0657
C 1.0952 -0.2573 1.7845
C -0.1992 0.3368 -0.2913
H 2.6524 0.3688 -0.2944
H -1.5873 -2.3493 -0.7694
C 2.1260 1.1989 0.1826
H 0.9931 -0.4558 2.8514
N 1.9892 0.8742 1.5946
C -1.0712 -1.4022 1.1271
H 1.5788 -1.1368 1.3490

Rotational constants (GHz): 1.193, 0.537, 0.450